Calculated reaction enthalpies from bond strengths (isolated molecules, 298.15 K, bond dissociation enthalpies in kcal/mol, ±0.5 kcal/mol)

COC(CSC)OC + water, O -> COC(O)OC + dimethyl sulfide, CSC
Broken: C-C in COC(CSC)OC 80.7, O-H in water, O 118.6
Formed: C-O in COC(O)OC 103.4, C-H in dimethyl sulfide, CSC 93.5
ΔH = 199.3 - 196.9 = 2.4 kcal/mol